**Reaction enthalpies from bond strengths, computed (isolated molecules, 298.15 K, bond dissociation enthalpies in kJ/mol, ±2 kJ/mol)**

CC(=O)c1ccc(N)[nH]1 + OO -> Nc1ccc(C(=O)O)[nH]1 + CO; broken C-C in CC(=O)c1ccc(N)[nH]1 362.7, O-O in OO 209.5; formed C-O in Nc1ccc(C(=O)O)[nH]1 456.5, C-O in CO 384.1; ΔH 572.2 - 840.6 = -268.4 kJ/mol